Calculated positions (bohr), a relaxed molecule. Atoms in the order of the SMILES, hydrogens last

# C=C(C)[C@H]1C=CCC[C@H]1[S@](C)=O

atom x y z
C1 1.336 2.476 -3.901
C2 -0.263 0.577 -3.434
C3 -2.639 0.235 -4.950
C4 0.290 -1.423 -1.433
C5 3.040 -2.147 -1.421
C6 4.667 -1.502 0.395
C7 3.957 0.044 2.662
C8 1.351 1.254 2.383
C9 -0.475 -0.675 1.282
S10 -3.735 0.391 1.323
C11 -4.177 0.345 4.686
O12 -5.259 -1.759 0.345
H13 0.900 3.875 -5.324
H14 3.118 2.652 -2.920
H15 -4.296 0.006 -3.752
H16 -2.494 -1.488 -6.077
H17 -2.928 1.821 -6.227
H18 -0.822 -3.090 -1.925
H19 3.698 -3.226 -3.030
H20 6.612 -2.125 0.257
H21 5.379 1.504 2.984
H22 3.989 -1.160 4.344
H23 1.448 2.879 1.117
H24 0.715 1.939 4.216
H25 -0.477 -2.400 2.428
H26 -3.676 -1.518 5.399
H27 -6.181 0.692 4.982
H28 -3.076 1.824 5.592

Bonds of each atom but hydrogen, with their lengths:
C1: C2 2.526, H13 2.043, H14 2.042
C2: C1 2.526, C3 2.839, C4 2.883
C3: C2 2.839, H15 2.057, H16 2.064, H17 2.057
C4: C2 2.883, C5 2.844, C9 2.918, H18 2.063
C5: C4 2.844, C6 2.522, H19 2.046
C6: C5 2.522, C7 2.834, H20 2.047
C7: C6 2.834, C8 2.887, H21 2.063, H22 2.069
C8: C7 2.887, C9 2.875, H23 2.062, H24 2.058
C9: C4 2.918, C8 2.875, S10 3.430, H25 2.071
S10: C9 3.430, C11 3.392, O12 2.811
C11: S10 3.392, H26 2.057, H27 2.055, H28 2.054
O12: S10 2.811

Angles: C1–C2–C3 121°, C1–C2–C4 122°, C3–C2–C4 117°, C2–C4–C5 111°, C2–C4–C9 115°, C5–C4–C9 108°, C4–C5–C6 124°, C5–C6–C7 124°, C6–C7–C8 112°, C7–C8–C9 109°, C4–C9–C8 111°, C4–C9–S10 110°, C8–C9–S10 113°, C9–S10–C11 98°, C9–S10–O12 106°, C11–S10–O12 105°